Isomers, calculated (isolated molecules, 298.15 K)

C7H8O3S (±2 kJ/mol):

| isomer | relative enthalpy (kJ/mol) |
| --- | --- |
| COC(=O)OCc1cccs1 | 0.0 |
| CSc1ccc(OC(C)=O)o1 | 53.9 |
| C=C/C=C(\SC)C(=O)C(=O)O | 74.6 |
| C#CCSC(=O)CCC(=O)O | 96.1 |
| C=C/C=C(/C=O)C(=O)[S@@](C)=O | 220.2 |
| COOC(=O)Cc1cccs1 | 260.6 |

C11H16N2OS3 (±1.1 kJ/mol):

| isomer | relative enthalpy (kJ/mol) |
| --- | --- |
| CC(C)[C@@H]1[C@@H](Sc2ccns2)SC[C@H]1/C=N/O | 0.0 |
| CC(C)[C@@H]1[C@@H](Sc2ccns2)SC[C@H]1/C=N\O | 4.9 |
| CC(C)[C@@H]1[C@@H](Sc2ccns2)SC[C@@H]1/C=N\O | 9.7 |
| CC(C)[C@@H]1[C@H](Sc2ccns2)SC[C@@H]1/C=N\O | 13.3 |

C9H9NO2S (±1 kJ/mol):

| isomer | relative enthalpy (kJ/mol) |
| --- | --- |
| C/C(S)=C/c1ccc([N+](=O)[O-])cc1 | 0.0 |
| C/C(S)=C\c1ccc([N+](=O)[O-])cc1 | 4.8 |

C5H4ClNO2 (±0.8 kJ/mol):

| isomer | relative enthalpy (kJ/mol) |
| --- | --- |
| N#CC(=O)/C=C/[C@@H](O)Cl | 0.0 |
| N#CC(=O)/C=C\[C@@H](O)Cl | 13.3 |

C7H7N (±1.5 kJ/mol):

| isomer | relative enthalpy (kJ/mol) |
| --- | --- |
| N#CCC1C=CC=C1 | 0.0 |
| N#CC1C=CCC=C1 | 1.7 |
| C=C[C@@H]1C=C(C#N)C1 | 111.1 |
| C#CC1C=CNC=C1 | 150.1 |
| C#CN1C=CC=CC1 | 185.8 |
| N#CC1=C[C@@H]1C1CC1 | 244.3 |

C7H7F3 (±1.9 kJ/mol):

| isomer | relative enthalpy (kJ/mol) |
| --- | --- |
| C=C/C=C/C=C/C(F)(F)F | 0.0 |
| C=CCC=C=CC(F)(F)F | 87.9 |
| C=C(C)C1=C[C@@H]1C(F)(F)F | 115.5 |
| C=CC[C@@H]1C=C1C(F)(F)F | 180.6 |